Calculated proton affinities (isolated molecules, 298.15 K, ±2 kJ/mol)

CS(=O)(=O)CC(=O)C(=O)O:

ion formed: atom | proton affinity (kJ/mol)
CS(=O)(=O)CC(=O)C(O)=[OH+]: O | 807
CS(=O)(=[OH+])CC(=O)C(=O)O: O | 807

CS(=O)(=O)CC(=O)CCl:

CS(=O)(=[OH+])CC(=O)CCl: O | 808
CS(=O)(=O)CC(=[OH+])CCl: O | 799

CS(=O)(=O)CC(=O)F:

CS(=O)(=[OH+])CC(=O)F: O | 777